## Conformers of O[C@@H](CC(F)(F)F)c1ccc(F)cc1 (calculated, isolated molecules, atoms numbered as in the SMILES, hydrogens last, ±0.1 kcal/mol)

{"conformer": "1", "shape": "H15-O1-C2-C3 58°; O1-C2-C3-C4 -73°; C2-C3-C4-F5 178°; O1-C2-C8-C9 157°", "energy_above_the_lowest_kcal_per_mol": 0.00}
{"conformer": "2", "shape": "H15-O1-C2-C3 -174°; O1-C2-C3-C4 -171°; C2-C3-C4-F5 53°; O1-C2-C8-C9 131°", "energy_above_the_lowest_kcal_per_mol": 0.37}
{"conformer": "3", "shape": "H15-O1-C2-C3 179°; O1-C2-C3-C4 -69°; C2-C3-C4-F5 -53°; O1-C2-C8-C9 -38°", "energy_above_the_lowest_kcal_per_mol": 0.77}
{"conformer": "4", "shape": "H15-O1-C2-C3 -54°; O1-C2-C3-C4 72°; C2-C3-C4-F5 -166°; O1-C2-C8-C9 -12°", "energy_above_the_lowest_kcal_per_mol": 2.36}
{"conformer": "5", "shape": "H15-O1-C2-C3 -54°; O1-C2-C3-C4 70°; C2-C3-C4-F5 -51°; O1-C2-C8-C9 -8°", "energy_above_the_lowest_kcal_per_mol": 2.38}